Bond dissociation enthalpy by substituent (calculated, gas phase, 298.15 K, machine-learned potential, ±0.02 eV)

substituent       molecule                   product                              bond dissociation enthalpy (eV)
cyclopropyl       COC(CCC#N)(OC)C1CC1        [CH2]OC(CCC#N)(OC)C1CC1 + [H]        4.174
methylthio        COC(CCC#N)(OC)SC           [CH2]OC(CCC#N)(OC)SC + [H]           4.201
dihydroxyboryl    COC(CCC#N)(OC)B(O)O        [CH2]OC(CCC#N)(OC)B(O)O + [H]        4.207
4-methylphenyl    COC(CCC#N)(OC)c1ccc(C)cc1  [CH2]OC(CCC#N)(OC)c1ccc(C)cc1 + [H]  4.229
H                 COC(CCC#N)OC               [CH2]OC(CCC#N)OC + [H]               4.235
ethynyl           C#CC(CCC#N)(OC)OC          C#CC(CCC#N)(O[CH2])OC + [H]          4.245
trifluoromethoxy  COC(CCC#N)(OC)OC(F)(F)F    [CH2]OC(CCC#N)(OC)OC(F)(F)F + [H]    4.247
methylsulfinyl    COC(CCC#N)(OC)S(C)=O       [CH2]OC(CCC#N)(OC)S(C)=O + [H]       4.263
chloro            COC(Cl)(CCC#N)OC           [CH2]OC(Cl)(CCC#N)OC + [H]           4.292

substituent     molecule              product                      bond dissociation enthalpy (eV)
vinyl           C=CCC(=O)SC           [CH2]C=C + CS[C]=O           2.943
4-aminophenyl   CSC(=O)Cc1ccc(N)cc1   CS[C]=O + [CH2]c1ccc(N)cc1   3.037
4-chlorophenyl  CSC(=O)Cc1ccc(Cl)cc1  CS[C]=O + [CH2]c1ccc(Cl)cc1  3.041
formyl          CSC(=O)CC=O           CS[C]=O + [CH2]C=O           3.216
acetyl          CSC(=O)CC(C)=O        CS[C]=O + [CH2]C(C)=O        3.287
amino           CSC(=O)CN             CS[C]=O + [CH2]N             3.292
phenoxy         CSC(=O)COc1ccccc1     CS[C]=O + [CH2]Oc1ccccc1     3.420
acetoxy         CSC(=O)COC(C)=O       CS[C]=O + [CH2]OC(C)=O       3.481
methylsulfinyl  CSC(=O)CS(C)=O        CS[C]=O + [CH2]S(C)=O        3.510
methyl          CCC(=O)SC             [CH2]C + CS[C]=O             3.582
tert-butyl      CSC(=O)CC(C)(C)C      CS[C]=O + [CH2]C(C)(C)C      3.615
2-oxopropyl     CSC(=O)CCC(C)=O       CS[C]=O + [CH2]CC(C)=O       3.651

substituent     molecule                     product                               bond dissociation enthalpy (eV)
4-methylphenyl  Cc1ccc(Cc2cccc(C3CC3)c2)cc1  Cc1ccc([CH]c2cccc(C3CC3)c2)cc1 + [H]  3.644
chloromethyl    ClCCc1cccc(C2CC2)c1          ClC[CH]c1cccc(C2CC2)c1 + [H]          3.805
ethyl           CCCc1cccc(C2CC2)c1           CC[CH]c1cccc(C2CC2)c1 + [H]           3.823
methyl          CCc1cccc(C2CC2)c1            C[CH]c1cccc(C2CC2)c1 + [H]            3.830
carboxymethyl   O=C(O)CCc1cccc(C2CC2)c1      O=C(O)C[CH]c1cccc(C2CC2)c1 + [H]      3.864
allyl           C=CCCc1cccc(C2CC2)c1         C=CC[CH]c1cccc(C2CC2)c1 + [H]         3.867
H               Cc1cccc(C2CC2)c1             [CH2]c1cccc(C2CC2)c1 + [H]            3.880
fluoromethyl    FCCc1cccc(C2CC2)c1           FC[CH]c1cccc(C2CC2)c1 + [H]           3.887
hydroxymethyl   OCCc1cccc(C2CC2)c1           OC[CH]c1cccc(C2CC2)c1 + [H]           3.961
difluoromethyl  FC(F)Cc1cccc(C2CC2)c1        FC(F)[CH]c1cccc(C2CC2)c1 + [H]        4.013